## Reaction enthalpies from bond strengths (calculated, gas phase, 298.15 K, bond dissociation enthalpies in kJ/mol, ±1.6 kJ/mol)

CBSC + hydrogen ([H][H]) -> CBS + methane (C)
Broken: S-C in CBSC 295.6, H-H in hydrogen ([H][H]) 435.4
Formed: S-H in CBS 356.7, C-H in methane (C) 438.0
ΔH = 731.0 - 794.7 = -63.7 kJ/mol